**Calculated reaction thermochemistry (isolated molecules, 298.15 K, ±0.6 kcal/mol)**

reaction: type; ΔH (kcal/mol)
- COCSCSC + OO -> COCSCS(C)=O + O: oxidation of the sulfur atom with hydrogen peroxide; -53.7
- COCSCSC + ClCl -> COCSCSCCl + Cl: chlorination of a saturated carbon; -29.7
- COCSCSC + OO -> COCS(=O)CSC + O: oxidation of the sulfur atom with hydrogen peroxide; -49.8
- COCSCSC + ClCl -> COCSC(Cl)SC + Cl: chlorination of a saturated carbon; -28.2
- C#CC1CC(CN)CO1 + C -> C#C + CC1CC(CN)CO1: exchange of groups with methane; 3.1
- C#CC1CC(CN)CO1 + ClCl -> C#CC1CC(CN)C(Cl)O1 + Cl: chlorination of a saturated carbon; -35.0
- C#CC1CC(CN)CO1 + C -> C#CC1CC(C)CO1 + CN: exchange of groups with methane; 4.9
- C#CC1CC(CN)CO1 + ClCl -> C#CC1CC(Cl)(CN)CO1 + Cl: chlorination of a saturated carbon; -31.8
- C#CC1CC(CN)CO1 + [H][H] -> C=CC1CC(CN)CO1: hydrogenation of the C#C bond to C=C; -42.4
- CSc1cnc(SC)o1 + O[N+](=O)[O-] -> CSc1nc([N+](=O)[O-])c(SC)o1 + O: nitration of the aromatic ring with nitric acid; -25.3
- CSc1cnc(SC)o1 + ClCl -> CSc1ncc(SCCl)o1 + Cl: chlorination of a saturated carbon; -26.4
- CSc1cnc(SC)o1 + ClCl -> CSc1cnc(SCCl)o1 + Cl: chlorination of a saturated carbon; -23.1
- CSc1cnc(SC)o1 + OO -> CSc1ncc(S(C)=O)o1 + O: oxidation of the sulfur atom with hydrogen peroxide; -46.1
- CSc1cnc(SC)o1 + ClCl -> CSc1nc(Cl)c(SC)o1 + Cl: chlorination of the aromatic ring; -26.7
- CSc1cnc(SC)o1 + OO -> CSc1cnc(S(C)=O)o1 + O: oxidation of the sulfur atom with hydrogen peroxide; -43.2
- [N-]=[N+]=Cc1ccccc1 + ClCl -> [N-]=[N+]=Cc1ccc(Cl)cc1 + Cl: chlorination of the aromatic ring; -29.1
- [N-]=[N+]=Cc1ccccc1 + O -> OCc1ccccc1 + N#N: exchange of diazo nitrogen for water; -51.9
- [N-]=[N+]=Cc1ccccc1 + C -> C=[N+]=[N-] + Cc1ccccc1: exchange of groups with methane; 7.2
- [N-]=[N+]=Cc1ccccc1 + O[N+](=O)[O-] -> [N-]=[N+]=Cc1cccc([N+](=O)[O-])c1 + O: nitration of the aromatic ring with nitric acid; -30.3
- [N-]=[N+]=Cc1ccccc1 + O[N+](=O)[O-] -> [N-]=[N+]=Cc1ccc([N+](=O)[O-])cc1 + O: nitration of the aromatic ring with nitric acid; -31.2
- [N-]=[N+]=Cc1ccccc1 + ClCl -> [N-]=[N+]=Cc1cccc(Cl)c1 + Cl: chlorination of the aromatic ring; -29.4
- NC1CC(C2CC2)CO1 + ClCl -> NC1(Cl)CC(C2CC2)CO1 + Cl: chlorination of a saturated carbon; -36.1
- NC1CC(C2CC2)CO1 + ClCl -> NC1CC(C2CC2Cl)CO1 + Cl: chlorination of a saturated carbon; -28.1
- NC1CC(C2CC2)CO1 + [H][H] -> CC(C)C1COC(N)C1: opening of the three-membered ring with hydrogen; -37.6
- NC1CC(C2CC2)CO1 + [H][H] -> CCCC1COC(N)C1: opening of the three-membered ring with hydrogen; -35.9